Bracelet cut from silicon, H86Si54, heated, 1.5 ps at each temperature, computed:

| temperature (K) | bonds left from before heating | pieces | outcome |
| --- | --- | --- | --- |
| 300 | 100% | 1 | holds its shape |
| 700 | 100% | 1 | holds its shape |
| 1100 | 100% | 1 | holds its shape |
| 1600 | 100% | 1 | holds its shape |
| 2200 | 100% | 1 | holds its shape |

* * *

Giraffe cut from gold, Au70:

Root-mean-square spreads of the atoms along three axes (Å): as cut 7.9 × 4.4 × 1.8, relaxed 4.4 × 2.6 × 2.4

Energy released: 36.6 eV, error not measured